## Electron affinities of radicals (computed, isolated molecules, 298.15 K, machine-learned potential, ±0.02 eV)

{"radical": "CSc1cccnc1[NH]", "anion": "CSc1cccnc1[NH-]", "electron_affinity_ev": 2.236}
{"radical": "[CH2]S(=O)(=O)c1cccc(C(=O)OCC(C)(C)C)c1", "anion": "[CH2-]S(=O)(=O)c1cccc(C(=O)OCC(C)(C)C)c1", "electron_affinity_ev": 2.550}